## Calculated tautomeric equilibria (isolated molecules, 298.15 K, from a machine-learned potential, ±0.5 kcal/mol)

tautomer A                      tautomer B                  ΔH (A to B) (kcal/mol)  ΔG (A to B) (kcal/mol)
C=C(O)Nc1cc(S(C)(=O)=O)no1      CC(=O)Nc1cc(S(C)(=O)=O)no1  -23.9                   -24.2
CC(=O)N=C1CC(S(C)(=O)=O)=NO1    CC(=O)Nc1cc(S(C)(=O)=O)no1  -14.9                   -15.4
CC(O)=Nc1cc(S(C)(=O)=O)no1      CC(=O)Nc1cc(S(C)(=O)=O)no1  -8.1                    -8.9
C=C(O)N=c1cc(S(C)(=O)=O)[nH]o1  CC(=O)Nc1cc(S(C)(=O)=O)no1  -39.2                   -40.2
CC(=O)N=C1CC(=S)ON1             CC(=O)Nc1cc(S)on1           -16.9                   -18.4
C=C(O)NC1=NOC(=S)C1             CC(=O)Nc1cc(S)on1           -28.1                   -29.7
C=C(O)N=c1cc(S)o[nH]1           CC(=O)Nc1cc(S)on1           -39.4                   -40.4
C=C(O)Nc1cc(=S)o[nH]1           CC(=O)Nc1cc(S)on1           -33.1                   -34.9
C=C(O)Oc1cc(C(=O)O)on1          CC(=O)Oc1cc(C(=O)O)on1      -23.1                   -24.0